Isomers (computed, gas phase, 298.15 K)

C7H14N2S (±0.009 eV)

isomer	ΔH relative to the lowest isomer listed (eV)
C1CN[C@H]2SCNC[C@@H]2C1	0.009
C1CN[C@H]2SCNC[C@H]2C1	0.000

C13H11NO2S (±0.012 eV)

isomer	ΔH relative to the lowest isomer listed (eV)
O=C(COc1ccccc1)/N=C\c1cccs1	0.143
O=C(COc1ccccc1)/N=C/c1cccs1	0.000

C11H8F4O2 (±0.03 eV)

isomer	ΔH relative to the lowest isomer listed (eV)
O=C(/C=C/[C@H](O)F)c1ccc(C(F)(F)F)cc1	0.630
O=C(/C=C/F)OCc1ccc(C(F)(F)F)cc1	0.531
O=C(Cc1ccc(F)cc1)C(=O)CC(F)(F)F	0.431
O=C(CF)CC(=O)c1ccc(C(F)(F)F)cc1	0.408
O=C(/C=C(\O)c1ccc(C(F)(F)F)cc1)CF	0.235
O=C1OC[C@H](c2ccc(C(F)(F)F)cc2)[C@H]1F	0.089
O=C(/C=C(\O)c1ccc(F)cc1)CC(F)(F)F	0.045
O=C(/C=C(\O)F)Cc1ccc(C(F)(F)F)cc1	0.000

C12H12O3S (±0.03 eV)

isomer	ΔH relative to the lowest isomer listed (eV)
C=C/C=C(\Oc1ccccc1)C(=O)[S@](C)=O	2.381
C=C/C=C(\C(=O)Oc1ccccc1)[S@](C)=O	1.666
C=C[C@H](Oc1ccccc1)S/C=C\C(=O)O	1.037
CS(=O)(=O)c1ccc(Cc2ccccc2)o1	1.018
Cc1ccc(-c2ccc(S(C)(=O)=O)o2)cc1	0.827
OC(O)(Cc1cccs1)Oc1ccccc1	0.000

C5H9N5O4S (±0.011 eV)

isomer	ΔH relative to the lowest isomer listed (eV)
CO[C@]1(Oc2nnn[nH]2)C[C@H]1S(N)(=O)=O	0.031
CO[C@]1(Oc2nnn[nH]2)C[C@@H]1S(N)(=O)=O	0.000

C9H14O2S (±0.01 eV)

isomer	ΔH relative to the lowest isomer listed (eV)
C=C[C@H](O/C=C\[S@@](C)=O)C1CC1	0.094
C=C[C@H](O/C=C\[S@](C)=O)C1CC1	0.084
C=C[C@H](O/C=C/[S@@](C)=O)C1CC1	0.005
C=C[C@H](O/C=C/[S@](C)=O)C1CC1	0.000

C2H3BrO (±0.006 eV)

isomer	ΔH relative to the lowest isomer listed (eV)
O/C=C/Br	0.190
O/C=C\Br	0.000

C4H7FN2O (±0.008 eV)

isomer	ΔH relative to the lowest isomer listed (eV)
NCC(=O)/N=C\CF	0.044
NCC(=O)/N=C/CF	0.000